## Calculated reaction thermochemistry (gas phase, 298.15 K, ±0.6 kcal/mol)

reaction                                                                      type                                ΔH (kcal/mol)
Oc1cc(F)n[nH]1 + ClCl (chlorine) → Oc1[nH]nc(F)c1Cl + Cl (hydrogen chloride)  chlorination of the aromatic ring   -24.8
Cc1coc(CCO)n1 + ClCl (chlorine) → Cc1nc(CCO)oc1Cl + Cl (hydrogen chloride)    chlorination of the aromatic ring   -25.8
COc1cnn[nH]1 + ClCl (chlorine) → COc1[nH]nnc1Cl + Cl (hydrogen chloride)      chlorination of the aromatic ring   -24.0
CC#CN1C=CCC1 + ClCl (chlorine) → CC#CN1C=CC(Cl)C1 + Cl (hydrogen chloride)    chlorination of a saturated carbon  -31.1
NC(=O)C#[N+][O-] + C (methane) → CC#[N+][O-] + NC=O (formamide)               exchange of groups with methane     1.7